**Computed electron affinities of radicals (gas phase, 298.15 K, ±0.5 kcal/mol)**

| radical | anion | electron affinity (kcal/mol) |
| --- | --- | --- |
| [NH]C(=O)c1cc(=O)cco1 | [NH-]C(=O)c1cc(=O)cco1 | 83.0 |
| [CH2]C(=O)Oc1ncccc1SC | [CH2-]C(=O)Oc1ncccc1SC | 51.4 |
| [CH2]C(=O)Nc1ncccc1C=O | [CH2-]C(=O)Nc1ncccc1C=O | 53.0 |
| CC(=O)[N]c1ncccc1C=O | CC(=O)[N-]c1ncccc1C=O | 72.2 |
| [C]#CC1COOO1 | [C-]#CC1COOO1 | 84.2 |
| COC1[CH]C(=O)N(CN)C1 | COC1[CH-]C(=O)N(CN)C1 | 47.6 |
| COC1CC(=O)N(C[NH])C1 | COC1CC(=O)N(C[NH-])C1 | 35.1 |
| O=CC1=C[N]C=N1 | O=Cc1c[n-]cn1 | 78.0 |
| COC(=O)[C](N)C(=O)NCBr | COC(=O)[C-](N)C(=O)NCBr | 43.4 |
| COC(=O)C(N)C(=O)[N]CBr | COC(=O)C(N)C(=O)[N-]CBr | 86.4 |